## Computed effects of one substituent (isolated molecules, 298.15 K, ±2 kJ/mol)

### Bond dissociation enthalpy

substituent: molecule, product, bond dissociation enthalpy (kJ/mol)
cyano: N#CCC(CF)N=O, N#CC[CH]CF + [N]=O, 157
trifluoromethyl: O=NC(CF)CC(F)(F)F, [N]=O + FC[CH]CC(F)(F)F, 157
4-fluorophenyl: O=NC(CF)Cc1ccc(F)cc1, [N]=O + FC[CH]Cc1ccc(F)cc1, 162
fluoromethyl: O=NC(CF)CCF, [N]=O + FC[CH]CCF, 162
4-chlorophenyl: O=NC(CF)Cc1ccc(Cl)cc1, [N]=O + FC[CH]Cc1ccc(Cl)cc1, 162
H: CC(CF)N=O, C[CH]CF + [N]=O, 164
isopropyl: CC(C)CC(CF)N=O, CC(C)C[CH]CF + [N]=O, 164
methoxycarbonyl: COC(=O)CC(CF)N=O, COC(=O)C[CH]CF + [N]=O, 167

### Deprotonation enthalpy

substituent: molecule, product, deprotonation enthalpy (kJ/mol)
methylsulfonyl: CC(=O)OCC(=O)Nc1cccc(S(C)(=O)=O)c1, CC(=O)OCC(=O)[N-]c1cccc(S(C)(=O)=O)c1, 1393
fluoro: CC(=O)OCC(=O)Nc1cccc(F)c1, CC(=O)OCC(=O)[N-]c1cccc(F)c1, 1418
mercapto: CC(=O)OCC(=O)Nc1cccc(S)c1, CC(=O)OCC(=O)[N-]c1cccc(S)c1, 1420
ethyl: CCc1cccc(NC(=O)COC(C)=O)c1, CCc1cccc([N-]C(=O)COC(C)=O)c1, 1435
isopropyl: CC(=O)OCC(=O)Nc1cccc(C(C)C)c1, CC(=O)OCC(=O)[N-]c1cccc(C(C)C)c1, 1435
dimethylamino: CC(=O)OCC(=O)Nc1cccc(N(C)C)c1, CC(=O)OCC(=O)[N-]c1cccc(N(C)C)c1, 1440
methoxy: COc1cccc(NC(=O)COC(C)=O)c1, COc1cccc([N-]C(=O)COC(C)=O)c1, 1440
amino: CC(=O)OCC(=O)Nc1cccc(N)c1, CC(=O)OCC(=O)[N-]c1cccc(N)c1, 1440

### Proton affinity

substituent: molecule, product, proton affinity (kJ/mol)
fluoro: C=CC(N)C(=O)OCF, C=CC([NH3+])C(=O)OCF, 900
ethynyl: C#CCOC(=O)C(N)C=C, C#CCOC(=O)C([NH3+])C=C, 914
vinyl: C=CCOC(=O)C(N)C=C, C=CCOC(=O)C([NH3+])C=C, 921
methoxy: C=CC(N)C(=O)OCOC, C=CC([NH3+])C(=O)OCOC, 922
cyclopropyl: C=CC(N)C(=O)OCC1CC1, C=CC([NH3+])C(=O)OCC1CC1, 924
tert-butyl: C=CC(N)C(=O)OCC(C)(C)C, C=CC([NH3+])C(=O)OCC(C)(C)C, 925
carboxy: C=CC(N)C(=O)OCC(=O)O, C=CC([NH3+])C(=O)OCC(=O)O, 926
methoxycarbonyl: C=CC(N)C(=O)OCC(=O)OC, C=CC([NH3+])C(=O)OCC(=O)OC, 936